Electron affinities of radicals, calculated (isolated molecules, 298.15 K, ±0.5 kcal/mol):

radical                          anion                             electron affinity (kcal/mol)
CC[CH]C(=O)OCCC                  CC[CH-]C(=O)OCCC                  37.0
COC(=O)[CH]OC(F)(F)F             COC(=O)[CH-]OC(F)(F)F             47.8
[CH2]S(=O)(=O)C1COC(C#N)C1       [CH2-]S(=O)(=O)C1COC(C#N)C1       63.9
CS(=O)(=O)[C]1COC(C#N)C1         CS(=O)(=O)[C-]1COC(C#N)C1         60.3
CS(=O)(=O)C1CO[C](C#N)C1         CS(=O)(=O)C1CO[C-](C#N)C1         38.6
C=CC([CH]C(C)=O)OCC=CCc1ccccc1   C=CC([CH-]C(C)=O)OCC=CCc1ccccc1   54.8
[CH2]C(=O)CC(C=C)OCC=CCc1ccccc1  C=CC(CC([CH2-])=O)OCC=CCc1ccccc1  49.4
[O]C(=O)C1COC(F)C1               O=C([O-])C1COC(F)C1               87.9
O=C(O)[C]1COC(F)C1               O=C(O)[C-]1COC(F)C1               44.8